## Calculated reaction enthalpies from bond strengths (gas phase, 298.15 K, bond dissociation enthalpies in kcal/mol, ±0.5 kcal/mol)

C#CCn1nnc(F)n1 + O → C#CCO + Fc1nn[nH]n1
Broken: C-N in C#CCn1nnc(F)n1 83.4, O-H in O 118.6
Formed: C-O in C#CCO 80.6, N-H in Fc1nn[nH]n1 109.8
ΔH = 202.0 - 190.4 = 11.6 kcal/mol

CCc1ccc(Cc2ccccc2)o1 + OO → CCO + Oc1ccc(Cc2ccccc2)o1
Broken: C-C in CCc1ccc(Cc2ccccc2)o1 111.4, O-O in OO 50.1
Formed: C-O in CCO 93.9, C-O in Oc1ccc(Cc2ccccc2)o1 117.5
ΔH = 161.5 - 211.4 = -49.9 kcal/mol

CSC1CCCC(CN)O1 + Br → NCBr + CSC1CCCCO1
Broken: C-C in CSC1CCCC(CN)O1 81.9, Br-H in Br 87.2
Formed: C-Br in NCBr 68.1, C-H in CSC1CCCCO1 96.8
ΔH = 169.1 - 164.9 = 4.2 kcal/mol

O=[N+]([O-])c1ccnc(F)n1 + BrBr → Br + O=[N+]([O-])c1nc(F)ncc1Br
Broken: H-C in O=[N+]([O-])c1ccnc(F)n1 118.4, Br-Br in BrBr 46.0
Formed: H-Br in Br 87.2, C-Br in O=[N+]([O-])c1nc(F)ncc1Br 80.7
ΔH = 164.4 - 167.9 = -3.5 kcal/mol